Bond dissociation enthalpy by substituent (calculated, gas phase, 298.15 K, ±0.02 eV)

| substituent | molecule | product | bond dissociation enthalpy (eV) |
| --- | --- | --- | --- |
| formyl | O=Cc1ccc(-c2ccccc2)o1 | O=Cc1[c]cc(-c2ccccc2)o1 + [H] | 5.221 |
| dimethoxyphosphoryl | COP(=O)(OC)c1ccc(-c2ccccc2)o1 | COP(=O)(OC)c1[c]cc(-c2ccccc2)o1 + [H] | 5.242 |
| hydroxy | Oc1ccc(-c2ccccc2)o1 | Oc1[c]cc(-c2ccccc2)o1 + [H] | 5.275 |
| methylthio | CSc1ccc(-c2ccccc2)o1 | CSc1[c]cc(-c2ccccc2)o1 + [H] | 5.211 |
| benzyl | c1ccc(Cc2ccc(-c3ccccc3)o2)cc1 | [c]1cc(-c2ccccc2)oc1Cc1ccccc1 + [H] | 5.212 |
| ethyl | CCc1ccc(-c2ccccc2)o1 | CCc1[c]cc(-c2ccccc2)o1 + [H] | 5.194 |
| phenyl | c1ccc(-c2ccc(-c3ccccc3)o2)cc1 | [c]1cc(-c2ccccc2)oc1-c1ccccc1 + [H] | 5.186 |
| fluoro | Fc1ccc(-c2ccccc2)o1 | Fc1[c]cc(-c2ccccc2)o1 + [H] | 5.289 |
| mercapto | Sc1ccc(-c2ccccc2)o1 | Sc1[c]cc(-c2ccccc2)o1 + [H] | 5.216 |
| tert-butyl | CC(C)(C)c1ccc(-c2ccccc2)o1 | CC(C)(C)c1[c]cc(-c2ccccc2)o1 + [H] | 5.187 |
| nitroamino | O=[N+]([O-])Nc1ccc(-c2ccccc2)o1 | O=[N+]([O-])Nc1[c]cc(-c2ccccc2)o1 + [H] | 5.245 |
| acetoxy | CC(=O)Oc1ccc(-c2ccccc2)o1 | CC(=O)Oc1[c]cc(-c2ccccc2)o1 + [H] | 5.253 |